**Tautomeric equilibria (calculated, gas phase, 298.15 K, from a machine-learned potential, ±2 kJ/mol)**

tautomer A: tautomer B; ΔH (A to B) (kJ/mol); ΔG (A to B) (kJ/mol)
Cc1cc2cccc(C(N)=O)c2[nH]1: CC1=CC2=CC=CC(C(N)=O)C2=N1; 152.8; 152.1
Cc1cc2cccc(C(N)=O)c2[nH]1: CC1=CC2=CC=CC(C(=N)O)C2=N1; 204.8; 205.5
Cc1cc2cccc(C(N)=O)c2[nH]1: Cc1cc2cccc(C(=N)O)c2[nH]1; 56.2; 57.9